Bond strengths, calculated (isolated molecules, 298.15 K, from a machine-learned potential, ±0.6 kcal/mol)

CSCC(=O)C(=O)Cc1ccc(C(F)(F)F)cc1:

bond,radicals formed,bond dissociation enthalpy (kcal/mol)
C-F,CSCC(=O)C(=O)Cc1ccc([C](F)F)cc1 + [F],119.2
C-H,CSCC(=O)C(=O)Cc1c[c]c(C(F)(F)F)cc1 + [H],114.1
C-H,CSCC(=O)C(=O)Cc1[c]cc(C(F)(F)F)cc1 + [H],113.8
C-C,CSCC(=O)C(=O)Cc1cc[c]cc1 + F[C](F)F,110.8
C-C,[CH2]C(=O)C(=O)CSC + FC(F)(F)c1cc[c]cc1,98.1
C-H,[CH2]SCC(=O)C(=O)Cc1ccc(C(F)(F)F)cc1 + [H],96.6
C-H,CSCC(=O)C(=O)[CH]c1ccc(C(F)(F)F)cc1 + [H],84.9
C-H,CS[CH]C(=O)C(=O)Cc1ccc(C(F)(F)F)cc1 + [H],83.1
C-C,[CH2]SC + O=[C]C(=O)Cc1ccc(C(F)(F)F)cc1,79.0
C-C,CSC[C]=O + O=[C]Cc1ccc(C(F)(F)F)cc1,77.2
C-S,[CH3] + O=C(C[S])C(=O)Cc1ccc(C(F)(F)F)cc1,76.9
C-C,CSCC(=O)[C]=O + [CH2]c1ccc(C(F)(F)F)cc1,73.2
C-S,C[S] + [CH2]C(=O)C(=O)Cc1ccc(C(F)(F)F)cc1,68.2

O=[N+]([O-])c1nnnn1C(F)(F)F:

bond,radicals formed,bond dissociation enthalpy (kcal/mol)
C-F,O=[N+]([O-])c1nnnn1[C](F)F + [F],123.3
C-N,O=[N+]([O-])C1=NN=N[N]1 + F[C](F)F,95.5
C-N,O=[N+][O-] + FC(F)(F)n1[c]nnn1,63.5

CC(=O)NC1CCC(c2ccc(F)cc2)CC1:

bond,radicals formed,bond dissociation enthalpy (kcal/mol)
C-F,CC(=O)NC1CCC(c2cc[c]cc2)CC1 + [F],126.6
C-H,CC(=O)NC1CCC(c2c[c]c(F)cc2)CC1 + [H],114.9
C-H,CC(=O)NC1CCC(c2[c]cc(F)cc2)CC1 + [H],112.3
N-H,CC(=O)[N]C1CCC(c2ccc(F)cc2)CC1 + [H],107.2
C-C,CC(=O)NC1CC[CH]CC1 + Fc1cc[c]cc1,102.9
C-H,CC(=O)NC1[CH]CC(c2ccc(F)cc2)CC1 + [H],99.5
C-H,CC(=O)NC1C[CH]C(c2ccc(F)cc2)CC1 + [H],99.0
C-H,[CH2]C(=O)NC1CCC(c2ccc(F)cc2)CC1 + [H],98.4
C-N,C[C]=O + [NH]C1CCC(c2ccc(F)cc2)CC1,96.9
C-N,CC([NH])=O + Fc1ccc(C2CC[CH]CC2)cc1,96.6
C-H,CC(=O)N[C]1CCC(c2ccc(F)cc2)CC1 + [H],95.3
C-H,CC(=O)NC1CC[C](c2ccc(F)cc2)CC1 + [H],88.9
C-C,[CH3] + O=[C]NC1CCC(c2ccc(F)cc2)CC1,88.1

C=CC1CCCC1C(F)(F)F:

bond,radicals formed,bond dissociation enthalpy (kcal/mol)
C-F,C=CC1CCCC1[C](F)F + [F],127.9
C-H,[CH]=CC1CCCC1C(F)(F)F + [H],110.8
C-H,C=[C]C1CCCC1C(F)(F)F + [H],108.0
C-C,C=CC1[CH]CCC1 + F[C](F)F,98.3
C-H,C=CC1CCC[C]1C(F)(F)F + [H],98.2
C-H,C=CC1CC[CH]C1C(F)(F)F + [H],97.8
C-C,[CH]=C + FC(F)(F)C1[CH]CCC1,97.5
C-H,C=CC1[CH]CCC1C(F)(F)F + [H],97.3
C-H,C=CC1C[CH]CC1C(F)(F)F + [H],97.0
C-H,C=C[C]1CCCC1C(F)(F)F + [H],82.4